Vibrations, computed (gas phase, harmonic)

NC(=O)[C@]12CC[C@H](N)C[C@H]1CC[C@@H]2COc1ccncn1, C15H22N4O2

Frequencies (harmonic, cm-1): 34, 44, 52, 75, 77, 98, 144, 166, 179, 191, 216, 233, 250, 274, 300, 318, 327, 350, 369, 389, 413, 438, 444, 484, 519, 535, 564, 567, 597, 616, 622, 666, 683, 685, 754, 781, 790, 808, 815, 848, 852, 866, 883, 893, 912, 959, 964, 980, 988, 1001, 1004, 1020, 1026, 1048, 1058, 1066, 1082, 1089, 1093, 1101, 1139, 1146, 1154, 1181, 1188, 1195, 1224, 1227, 1248, 1258, 1272, 1280, 1298, 1305, 1325, 1326, 1332, 1339, 1346, 1355, 1361, 1366, 1376, 1388, 1396, 1407, 1416, 1433, 1440, 1483, 1491, 1496, 1501, 1502, 1522, 1526, 1607, 1638, 1653, 1658, 1746, 3012, 3019, 3027, 3035, 3038, 3056, 3063, 3071, 3084, 3085, 3087, 3092, 3093, 3113, 3141, 3182, 3188, 3230, 3478, 3516, 3564, 3662
Zero-point energy: 975 kJ/mol
Entropy at 298.15 K (vibrations below 60 cm^-1 counted as 60): 577.4 J/(mol K)
Rotational constants (GHz): 0.766, 0.168, 0.155

NC(=O)[C@]12CC[C@H](N)C[C@@H]1CC[C@H]2COc1ccncn1, C15H22N4O2

Frequencies (harmonic, cm-1): 12, 20, 41, 71, 89, 111, 132, 161, 180, 218, 223, 238, 245, 254, 260, 314, 333, 336, 371, 382, 387, 430, 434, 461, 489, 499, 522, 558, 561, 590, 609, 632, 653, 683, 698, 765, 788, 810, 846, 856, 870, 882, 885, 905, 935, 952, 980, 982, 993, 1002, 1006, 1016, 1019, 1042, 1055, 1073, 1081, 1094, 1111, 1115, 1127, 1152, 1162, 1178, 1186, 1192, 1205, 1234, 1236, 1255, 1265, 1273, 1295, 1301, 1313, 1332, 1336, 1340, 1345, 1357, 1360, 1366, 1380, 1384, 1388, 1412, 1418, 1428, 1432, 1491, 1496, 1498, 1504, 1506, 1512, 1521, 1613, 1626, 1635, 1658, 1751, 2948, 3002, 3016, 3028, 3030, 3039, 3055, 3060, 3067, 3090, 3100, 3102, 3104, 3109, 3125, 3185, 3192, 3223, 3482, 3567, 3591, 3726
Zero-point energy: 972 kJ/mol
Entropy at 298.15 K (vibrations below 60 cm^-1 counted as 60): 581.1 J/(mol K)
Rotational constants (GHz): 0.540, 0.178, 0.166